Molecules heated until they break, 1.5 ps at each temperature, computed

SMILES,first breaks at (K),bonds broken,pieces
CC(C)(C#N)C(F)(F)C(OOC1CC1)C12CC(/C=C/[N+](=O)[O-])(C1)C2,1800,2 C–C and O–O,"C7H8NO2, C6H7F2NO and C3H5O"
O=C(NC12CC(/N=N/C3CC3)(C1)C2)[SiH]1O[SiH2]O[SiH](C(=O)NC23CC(/N=N/C4CC4)(C2)C3)O1,2500,4 C–C and N=N,"C15H23N5O5Si3, C2H4 (ethylene) and CHN"
COC1CC12CC2C(F)(F)C(C)(C)C(C)(C)[SiH3],2500,3 C–C,C9H18F2Si and C4H6O
COCC12CC3CC(C1)CC(COC)(C3)C2,3200,C–O,C13H21O and CH3O


SMILES,first breaks at (K),bonds broken,pieces
Oc1ccc(C23CC(c4ccc(O)cc4)(C2)C3)cc1,4000,3 C–C,C9H9O and C8H7O
FSSCc1cc(CSSF)c(CSSF)s1,3200,3 C–S,C7H7S and 3 S2F
[N-]=[N+]=NNC12C3C4(c5ccccc5)C1(S)C1([SiH2]Cl)C4(NNCCl)C3(C3CC3)C21C(=O)C1CCCCC1,2500,N=N,C25H30Cl2N4OSSi and N2 (nitrogen)
Clc1cc2ccc3c(Cl)ccc4ccc(c1Cl)c2c43,none up to 4000,none,C16H7Cl3
COc1ccc([Si](c2ccc(OC)cc2)(c2ccc(OC)cc2)c2ccc(OC)cc2)cc1,3200,C–O,C27H25O4Si and CH3
COCCNC(=O)C12C3C4C5C(C1C53C#CNS)C42C=CO[N+](=O)[O-],1800,N–O,C16H17N2O3S and NO2
O=C([SiH2]C(=O)[SiH2]C12CC3CC(CC(C3)C1)C2)[SiH2]C12CC3CC(CC(C3)C1)C2,3200,4 C–Si,"C10H19Si2, C10H17Si and 2 CO"
COC12C3C4C1(OC)C1C2C3(OC)C41OC,3200,4 C–C and C–O,"C9H12O3, C2HO and CH3"
FC(F)(F)c1ccc(O[SiH2]c2ccc([SiH2]Oc3ccc(C(F)(F)F)cc3)c([SiH2]Oc3ccc(C(F)(F)F)cc3)c2[SiH2]Oc2ccc(C(F)(F)F)cc2)cc1,4000,"3 C~C, C–H, C–O, 2 C–Si and 4 Si–H","C27H17F9O3Si3, C7H5F3, SiH3O and H"
CS[SiH2]C12C3C4C5C3C1(c1ccccc1)C5C42,3200,6 C–C,C12H10 and C3H6SSi
OSC1C(SO)C(SO)C1SO,3200,2 C–S,C4H6O2S2 and 2 HSO
[SiH3]SSC12CC(SS[SiH3])(C1)C2,3200,"2 C–C, C–S and S–Si","C5H6S2, SiH3S2 and H3Si"
CONC12CC3CC(OO)(C1)CC(C(F)(F)/C=C/BN=[N+]=[N-])(C3)C2,2500,N=N,C14H21BF2N2O3 and N2
NC12CC(C(C34CC(N)(C3)C4)C34CC(N)(C3)C4)(C1)C2,4000,"9 C–C, C–N and N–H","C8H11N, C3H6N, C3H4, C2H2, HN and H"
O=C(O)Pc1ccsc1PC(=O)O,4000,"C~S, C–O and 3 C–P","C4H4P2S, CHO2, CO (carbon monoxide) and HO"
C=C[SiH2]C(F)(F)NC1C(C(=O)SS[SiH2]Br)C(C23CC(BN=[N+]=[N-])(C2)C3)C1C(C)(C)SSP,1800,C–F and C–Si,C14H22BBrFN4OPS4Si and C2H5FSi
CC(C)(O)C=CC1CC(C=CC(C)(C)O)CC(C=CC(C)(C)O)C1,4000,"5 C–C, 3 C–H and 2 C–O","C7H10, C6H8O, C6H7, 2 CH3, 2 HO and 3 H"
BC(F)(F)C(F)(F)N(OC#N)C(=O)OC(=O)c1ccccc1,2500,"C–C, C–N and C–O","C3H2BF4N2O, C6H5, CO2 (carbon dioxide) and CO"
CC(C)(NC(=O)[SiH2]C(=O)NC(C)(C)C1CCCCC1)C1CCCCC1,3200,"C=O, C–H, 2 C–N and C–Si","C9H17, C9H16, CH3NO2Si, CHN and H"
N#CN=Nc1cc(N=NC#N)c2c(N=NC#N)c(N=NC#N)ccc2c1N=NC#N,3200,C–H and 6 C–N,"C14H2N10, CHN and 2 N2 (nitrogen)"